**Computed acidities (isolated molecules, 298.15 K, ±2 kJ/mol)**

Brc1cccc(NCc2ccccc2)c1

ion formed: atom | deprotonation enthalpy (kJ/mol)
Brc1cccc([N-]Cc2ccccc2)c1: N | 1479

CC(=O)Oc1c[nH]c(Cl)n1

CC(=O)Oc1c[n-]c(Cl)n1: N | 1386
[CH2-]C(=O)Oc1c[nH]c(Cl)n1: C | 1516

N#CCSC(=O)Cc1cccs1

N#CCSC(=O)[CH-]c1cccs1: C | 1391
N#C[CH-]SC(=O)Cc1cccs1: C | 1462